**Bond dissociation enthalpy by substituent (computed, isolated molecules, 298.15 K, ±0.5 kcal/mol)**

substituent: molecule, product, bond dissociation enthalpy (kcal/mol)
aminomethyl: NCCCc1ccccc1, [CH2]CN + [CH2]c1ccccc1, 78.0
difluoromethyl: FC(F)CCc1ccccc1, [CH2]C(F)F + [CH2]c1ccccc1, 80.3
methyl: CCCc1ccccc1, [CH2]C + [CH2]c1ccccc1, 76.8
carboxymethyl: O=C(O)CCCc1ccccc1, [CH2]CC(=O)O + [CH2]c1ccccc1, 78.1
isopropyl: CC(C)CCc1ccccc1, [CH2]C(C)C + [CH2]c1ccccc1, 77.2